**Computed bond dissociation enthalpy by substituent (isolated molecules, 298.15 K, ±0.02 eV)**

substituent      molecule               product                       bond dissociation enthalpy (eV)
4-methoxyphenyl  COc1ccc(C(=C=O)CN)cc1  COc1ccc([C]=C=O)cc1 + [CH2]N  3.259
silyl            NCC([SiH3])=C=O        [CH2]N + O=C=[C][SiH3]        3.522
benzyl           NCC(=C=O)Cc1ccccc1     [CH2]N + O=C=[C]Cc1ccccc1     3.655
propargyl        C#CCC(=C=O)CN          C#CC[C]=C=O + [CH2]N          3.692
difluoromethyl   NCC(=C=O)C(F)F         [CH2]N + O=C=[C]C(F)F         3.872

substituent  molecule                product                         bond dissociation enthalpy (eV)
methylthio   CSCCC(Br)Cc1ccccc1      CSCC[C](Br)Cc1ccccc1 + [H]      4.189
methyl       CCCC(Br)Cc1ccccc1       CCC[C](Br)Cc1ccccc1 + [H]       4.215
bromo        BrCCC(Br)Cc1ccccc1      BrCC[C](Br)Cc1ccccc1 + [H]      4.228
H            CCC(Br)Cc1ccccc1        CC[C](Br)Cc1ccccc1 + [H]        4.231
carbamoyl    NC(=O)CCC(Br)Cc1ccccc1  NC(=O)CC[C](Br)Cc1ccccc1 + [H]  4.241

substituent        molecule                     product                             bond dissociation enthalpy (eV)
4-methoxyphenyl    C=CC(OC(=O)Cc1ccc(OC)cc1)SC  C=CC(O[C]=O)SC + [CH2]c1ccc(OC)cc1  3.559
cyano              C=CC(OC(=O)CC#N)SC           C=CC(O[C]=O)SC + [CH2]C#N           3.622
methylthio         C=CC(OC(=O)CSC)SC            C=CC(O[C]=O)SC + [CH2]SC            3.735
dimethylphosphino  C=CC(OC(=O)CP(C)C)SC         C=CC(O[C]=O)SC + [CH2]P(C)C         3.874
H                  C=CC(OC(C)=O)SC              C=CC(O[C]=O)SC + [CH3]              4.068